Computed deprotonation enthalpy by substituent (gas phase, 298.15 K, ±2 kJ/mol)

{"substituent": "nitro", "molecule": "NCc1cc([N+](=O)[O-])n[nH]1", "product": "NCc1cc([N+](=O)[O-])n[n-]1", "deprotonation_enthalpy_kj_per_mol": 1388}
{"substituent": "methylsulfonyl", "molecule": "CS(=O)(=O)c1cc(CN)[nH]n1", "product": "CS(=O)(=O)c1cc(CN)[n-]n1", "deprotonation_enthalpy_kj_per_mol": 1395}
{"substituent": "formyl", "molecule": "NCc1cc(C=O)n[nH]1", "product": "NCc1cc(C=O)n[n-]1", "deprotonation_enthalpy_kj_per_mol": 1414}
{"substituent": "acetoxy", "molecule": "CC(=O)Oc1cc(CN)[nH]n1", "product": "CC(=O)Oc1cc(CN)[n-]n1", "deprotonation_enthalpy_kj_per_mol": 1432}
{"substituent": "acetamido", "molecule": "CC(=O)Nc1cc(CN)[nH]n1", "product": "CC(=O)Nc1cc(CN)[n-]n1", "deprotonation_enthalpy_kj_per_mol": 1440}
{"substituent": "mercapto", "molecule": "NCc1cc(S)n[nH]1", "product": "NCc1cc(S)n[n-]1", "deprotonation_enthalpy_kj_per_mol": 1445}
{"substituent": "methylthio", "molecule": "CSc1cc(CN)[nH]n1", "product": "CSc1cc(CN)[n-]n1", "deprotonation_enthalpy_kj_per_mol": 1450}
{"substituent": "tert-butyl", "molecule": "CC(C)(C)c1cc(CN)[nH]n1", "product": "CC(C)(C)c1cc(CN)[n-]n1", "deprotonation_enthalpy_kj_per_mol": 1467}
{"substituent": "methoxy", "molecule": "COc1cc(CN)[nH]n1", "product": "COc1cc(CN)[n-]n1", "deprotonation_enthalpy_kj_per_mol": 1471}
{"substituent": "isopropyl", "molecule": "CC(C)c1cc(CN)[nH]n1", "product": "CC(C)c1cc(CN)[n-]n1", "deprotonation_enthalpy_kj_per_mol": 1472}
{"substituent": "H", "molecule": "NCc1ccn[nH]1", "product": "NCc1ccn[n-]1", "deprotonation_enthalpy_kj_per_mol": 1473}
{"substituent": "methyl", "molecule": "Cc1cc(CN)[nH]n1", "product": "Cc1cc(CN)[n-]n1", "deprotonation_enthalpy_kj_per_mol": 1478}